**Bond strengths, computed (gas phase, 298.15 K, from a machine-learned potential, ±0.6 kcal/mol)**

NCCNS(=O)(=O)c1cccc(F)c1

bond: radicals formed | bond dissociation enthalpy (kcal/mol)
N-S: [NH]CCN + O=[S](=O)c1cccc(F)c1 | 76.2
C-C: [CH2]N + [CH2]NS(=O)(=O)c1cccc(F)c1 | 80.7
C-S: NCCN[S](=O)=O + Fc1c[c]ccc1 | 84.3
C-N: [NH2] + [CH2]CNS(=O)(=O)c1cccc(F)c1 | 88.7
C-N: [CH2]CN + [NH]S(=O)(=O)c1cccc(F)c1 | 92.9
C-H: N[CH]CNS(=O)(=O)c1cccc(F)c1 + [H] | 93.7
C-H: NC[CH]NS(=O)(=O)c1cccc(F)c1 + [H] | 94.7
N-H: [NH]CCNS(=O)(=O)c1cccc(F)c1 + [H] | 100.6
N-H: NCC[N]S(=O)(=O)c1cccc(F)c1 + [H] | 102.8
C-H: NCCNS(=O)(=O)c1c[c]cc(F)c1 + [H] | 113.3
C-H: NCCNS(=O)(=O)c1[c]ccc(F)c1 + [H] | 115.3
C-H: NCCNS(=O)(=O)c1cc[c]c(F)c1 + [H] | 115.5
C-H: NCCNS(=O)(=O)c1[c]c(F)ccc1 + [H] | 116.6
C-F: NCCNS(=O)(=O)c1c[c]ccc1 + [F] | 126.1

NCNS(=O)(=O)c1cccc(-c2ccccc2)c1

N-S: [NH]CN + O=[S](=O)c1cccc(-c2ccccc2)c1 | 73.2
C-N: [NH2] + [CH2]NS(=O)(=O)c1cccc(-c2ccccc2)c1 | 83.5
C-S: NCN[S](=O)=O + [c]1cccc(-c2ccccc2)c1 | 83.7
C-N: [CH2]N + [NH]S(=O)(=O)c1cccc(-c2ccccc2)c1 | 84.7
C-H: N[CH]NS(=O)(=O)c1cccc(-c2ccccc2)c1 + [H] | 90.7
N-H: [NH]CNS(=O)(=O)c1cccc(-c2ccccc2)c1 + [H] | 101.9
N-H: NC[N]S(=O)(=O)c1cccc(-c2ccccc2)c1 + [H] | 102.4
C-H: NCNS(=O)(=O)c1cccc(-c2[c]cccc2)c1 + [H] | 112.9
C-H: NCNS(=O)(=O)c1cc[c]c(-c2ccccc2)c1 + [H] | 112.9
C-H: NCNS(=O)(=O)c1cccc(-c2c[c]ccc2)c1 + [H] | 112.9
C-H: NCNS(=O)(=O)c1c[c]cc(-c2ccccc2)c1 + [H] | 113.1
C-H: NCNS(=O)(=O)c1cccc(-c2cc[c]cc2)c1 + [H] | 113.1
C-H: NCNS(=O)(=O)c1[c]c(-c2ccccc2)ccc1 + [H] | 113.9
C-H: NCNS(=O)(=O)c1[c]ccc(-c2ccccc2)c1 + [H] | 114.6
C-C: NCNS(=O)(=O)c1c[c]ccc1 + [c]1ccccc1 | 118.7

NCNS(=O)(=O)c1cccc(Br)c1

N-S: [NH]CN + O=[S](=O)c1cccc(Br)c1 | 73.6
C-Br: NCNS(=O)(=O)c1c[c]ccc1 + [Br] | 81.6
C-S: NCN[S](=O)=O + Brc1c[c]ccc1 | 82.5
C-N: [NH2] + [CH2]NS(=O)(=O)c1cccc(Br)c1 | 83.6
C-N: [CH2]N + [NH]S(=O)(=O)c1cccc(Br)c1 | 85.0
C-H: N[CH]NS(=O)(=O)c1cccc(Br)c1 + [H] | 90.5
N-H: NC[N]S(=O)(=O)c1cccc(Br)c1 + [H] | 100.8
N-H: [NH]CNS(=O)(=O)c1cccc(Br)c1 + [H] | 101.6
C-H: NCNS(=O)(=O)c1c[c]cc(Br)c1 + [H] | 113.3
C-H: NCNS(=O)(=O)c1cc[c]c(Br)c1 + [H] | 114.4
C-H: NCNS(=O)(=O)c1[c]ccc(Br)c1 + [H] | 115.0
C-H: NCNS(=O)(=O)c1[c]c(Br)ccc1 + [H] | 115.4

NCNS(=O)(=O)c1cccc(C(=O)O)c1

N-S: [NH]CN + O=C(O)c1cccc([S](=O)=O)c1 | 73.5
C-S: NCN[S](=O)=O + O=C(O)c1c[c]ccc1 | 82.8
C-N: [NH2] + [CH2]NS(=O)(=O)c1cccc(C(=O)O)c1 | 83.5
C-N: [CH2]N + [NH]S(=O)(=O)c1cccc(C(=O)O)c1 | 84.9
C-H: N[CH]NS(=O)(=O)c1cccc(C(=O)O)c1 + [H] | 90.6
N-H: NC[N]S(=O)(=O)c1cccc(C(=O)O)c1 + [H] | 101.0
N-H: [NH]CNS(=O)(=O)c1cccc(C(=O)O)c1 + [H] | 101.6
C-C: NCNS(=O)(=O)c1c[c]ccc1 + O=[C]O | 106.4
C-O: NCNS(=O)(=O)c1cccc([C]=O)c1 + [OH] | 110.2
O-H: NCNS(=O)(=O)c1cccc(C([O])=O)c1 + [H] | 110.4
C-H: NCNS(=O)(=O)c1c[c]cc(C(=O)O)c1 + [H] | 113.6
C-H: NCNS(=O)(=O)c1[c]ccc(C(=O)O)c1 + [H] | 114.5
C-H: NCNS(=O)(=O)c1cc[c]c(C(=O)O)c1 + [H] | 114.5
C-H: NCNS(=O)(=O)c1[c]c(C(=O)O)ccc1 + [H] | 115.1